Calculated reaction enthalpies from bond strengths (isolated molecules, 298.15 K, bond dissociation enthalpies in kcal/mol, ±0.6 kcal/mol)

COc1cccc(NC(=O)CC(C)C)c1 + F (hydrogen fluoride) -> COc1cccc(NC(=O)CF)c1 + CCC (propane)
Broken: C-C in COc1cccc(NC(=O)CC(C)C)c1 84.6, F-H in F (hydrogen fluoride) 136.3
Formed: C-F in COc1cccc(NC(=O)CF)c1 108.2, C-H in CCC (propane) 98.4
ΔH = 220.9 - 206.6 = 14.3 kcal/mol

COc1cccc(NC(=O)CC=O)c1 + ClCl (chlorine) -> COc1cc(NC(=O)CC=O)ccc1Cl + Cl (hydrogen chloride)
Broken: C-H in COc1cccc(NC(=O)CC=O)c1 114.0, Cl-Cl in ClCl (chlorine) 57.8
Formed: C-Cl in COc1cc(NC(=O)CC=O)ccc1Cl 96.4, H-Cl in Cl (hydrogen chloride) 103.0
ΔH = 171.8 - 199.4 = -27.6 kcal/mol

COc1cccc(NC(=O)CF)c1 + C (methane) -> CC(=O)CF + COc1cccc(N)c1
Broken: C-N in COc1cccc(NC(=O)CF)c1 87.2, C-H in C (methane) 104.7
Formed: C-C in CC(=O)CF 86.4, N-H in COc1cccc(N)c1 90.3
ΔH = 191.9 - 176.7 = 15.2 kcal/mol

COc1cccc(NC(=O)CO)c1 + [H][H] (hydrogen) -> CO (methanol) + COc1cccc(NC=O)c1
Broken: C-C in COc1cccc(NC(=O)CO)c1 85.5, H-H in [H][H] (hydrogen) 104.1
Formed: C-H in CO (methanol) 96.0, C-H in COc1cccc(NC=O)c1 94.0
ΔH = 189.6 - 190.0 = -0.4 kcal/mol

COc1cccc(NC(=O)COC(C)=O)c1 + S (hydrogen sulfide) -> COc1cccc(NC(=O)CS)c1 + CC(=O)O (acetic acid)
Broken: C-O in COc1cccc(NC(=O)COC(C)=O)c1 83.9, S-H in S (hydrogen sulfide) 90.9
Formed: C-S in COc1cccc(NC(=O)CS)c1 71.3, O-H in CC(=O)O (acetic acid) 109.3
ΔH = 174.8 - 180.6 = -5.8 kcal/mol